**Interaction energies (computed, gas phase, molecules kept rigid in the shapes that they have in contact, zero with the same shapes far apart, machine-learned potential, ±0.1 kcal/mol)**

**CCO and BrBr, O···Br**

distance (Å)  interaction energy (kcal/mol)
2.27          -1.6
2.47          -4.9
2.67          -5.7
2.87          -5.3
3.07          -4.5
3.37          -3.4
3.67          -2.4
4.17          -1.4
4.67          -0.8
5.67          -0.3
6.67          -0.1
8.67          0.0

**C#CC(C)C and CC#N, C···C**

distance (Å)  interaction energy (kcal/mol)
3.05          -1.9
3.25          -3.4
3.45          -3.8
3.65          -3.6
3.85          -3.2
4.15          -2.5
4.45          -1.9
4.95          -1.2
5.45          -0.8
6.45          -0.4
7.45          -0.2
9.45          -0.1